## Calculated reaction energies (gas phase, 298.15 K, ±0.7 kcal/mol)

reaction: heat of reaction (kcal/mol), Gibbs energy of reaction (kcal/mol)
O=CC1CCC(=O)C(C(=O)O)C1 + hydrogen cyanide (C#N) → N#CC(O)C1CCC(=O)C(C(=O)O)C1: -13.2, -2.1
O=CC1CCC(=O)C(C(=O)O)C1 + methane (C) → formaldehyde (C=O) + CC1CCC(=O)C(C(=O)O)C1: 9.2, 8.0
O=CC1CCC(=O)C(C(=O)O)C1 + chlorine (ClCl) → O=CC1CC(C(=O)O)C(=O)CC1Cl + hydrogen chloride (Cl): -28.2, -28.1
O=CC1CCC(=O)C(C(=O)O)C1 + hydroxylamine (NO) → O=C(O)C1CC(C=NO)CCC1=O + water (O): -12.6, -12.0
O=CC1CCC(=O)C(C(F)(F)F)C1 + water (O) → O=C1CCC(C(O)O)CC1C(F)(F)F: -7.8, 3.5
O=CC1CCC(=O)C(C(F)(F)F)C1 + hydrogen ([H][H]) → O=CC1CCC(O)C(C(F)(F)F)C1: -18.6, -9.9
O=CC1CCC(=O)C(C(F)(F)F)C1 + methane (C) → formaldehyde (C=O) + CC1CCC(=O)C(C(F)(F)F)C1: 9.0, 7.7
O=CC1CCC(=O)C(C(F)(F)F)C1 + methylamine (CN) → CN=CC1CCC(=O)C(C(F)(F)F)C1 + water (O): -5.2, -4.2
O=CC1CCC(=O)C(C2CC2)C1 + hydrogen cyanide (C#N) → N#CC1(O)CCC(C=O)CC1C1CC1: -14.1, -2.6
O=CC1CCC(=O)C(C2CC2)C1 + chlorine (ClCl) → O=CC1CC(Cl)C(=O)C(C2CC2)C1 + hydrogen chloride (Cl): -28.8, -28.4
O=CC1CCC(=O)C(C2CC2)C1 + hydroxylamine (NO) → O=C1CCC(C=NO)CC1C1CC1 + water (O): -13.0, -11.9
O=CC1CCC(=O)C(C2CC2)C1 + hydrogen ([H][H]) → CCCC1CC(C=O)CCC1=O: -36.0, -28.4
O=CC1CCC(=O)C(C=O)C1 + chlorine (ClCl) → O=CC1CC(Cl)C(=O)C(C=O)C1 + hydrogen chloride (Cl): -28.1, -27.5
O=CC1CCC(=O)C(C=O)C1 + methane (C) → formaldehyde (C=O) + CC1CCC(=O)C(C=O)C1: 9.4, 8.3
O=CC1CCC(=O)C(C=O)C1 + hydrogen ([H][H]) → O=CC1CCC(=O)C(CO)C1: -20.9, -11.3
O=CC1CCC(=O)C(C=O)C1 + hydrogen cyanide (C#N) → N#CC1(O)CCC(C=O)CC1C=O: -14.2, -2.1
O=CC1CCC(=O)C(O)C1 + hydroxylamine (NO) → O=C1CCC(C=NO)CC1O + water (O): -12.8, -11.8
O=CC1CCC(=O)C(O)C1 + hydrogen cyanide (C#N) → N#CC(O)C1CCC(=O)C(O)C1: -13.4, -2.5
O=CC1CCC(=O)C(O)C1 + methanol (CO) → COC1(O)CCC(C=O)CC1O: -11.3, 1.9
O=CC1CCC(=O)C(O)C1 + water (O) → O=C1CCC(C(O)O)CC1O: -7.5, 3.8
O=CC1CCC(=O)C(c2ccccc2)C1 + methane (C) → formaldehyde (C=O) + CC1CCC(=O)C(c2ccccc2)C1: 9.5, 8.2
O=CC1CCC(=O)C(c2ccccc2)C1 + water (O) → O=C1CCC(C(O)O)CC1c1ccccc1: -7.1, 4.3
O=CC1CCC(=O)C(c2ccccc2)C1 + hydroxylamine (NO) → O=C1CCC(C=NO)CC1c1ccccc1 + water (O): -13.0, -11.8
O=CC1CCC(=O)C(c2ccccc2)C1 + nitric acid (O[N+](=O)[O-]) → O=CC1CCC(=O)C(c2cccc([N+](=O)[O-])c2)C1 + water (O): -31.1, -29.4
O=CC1CCC(=O)CC1 + methylamine (CN) → CN=CC1CCC(=O)CC1 + water (O): -5.4, -4.2
O=CC1CCC(=O)CC1 + methanol (CO) → COC(O)C1CCC(=O)CC1: -12.4, 0.1
O=CC1CCC(=O)CC1 + hydrogen cyanide (C#N) → N#CC1(O)CCC(C=O)CC1: -13.1, -1.6
O=CC1CCC(=O)CC1 + water (O) → O=C1CCC(C(O)O)CC1: -7.7, 3.6
O=CC1CCCCC1=O + hydrogen ([H][H]) → O=CC1CCCCC1O: -18.4, -8.8
O=CC1CCCCC1=O + hydrogen peroxide (OO) → O=C(O)C1CCCCC1=O + water (O): -88.6, -86.5
O=CC1CCCCC1=O + methylamine (CN) → CN=CC1CCCCC1=O + water (O): -5.8, -4.5
O=CC1CCCCC1=O + chlorine (ClCl) → O=CC1CCC(Cl)CC1=O + hydrogen chloride (Cl): -30.8, -30.1